Computed conformers of O=C(O)Cn1ccc(=O)cc1 (gas phase, atoms numbered as in the SMILES, hydrogens last, ±0.004 eV)

conformer: shape | energy above the lowest (eV)
1: O1-C2-O3-H12 0°; O1-C2-C4-N5 -1°; C2-C4-N5-C6 -87° | 0.000
2: O1-C2-O3-H12 0°; O1-C2-C4-N5 -180°; C2-C4-N5-C6 86° | 0.026
3: O1-C2-O3-H12 180°; O1-C2-C4-N5 -180°; C2-C4-N5-C6 -88° | 0.157
4: O1-C2-O3-H12 -180°; O1-C2-C4-N5 0°; C2-C4-N5-C6 -86° | 0.266